# Enthalpies of isomers, computed (isolated molecules, 298.15 K, ±1.4 kJ/mol)

## C13H15NO2S

isomer,ΔH relative to the lowest isomer listed (kJ/mol)
C=C[C@@H](S/C=C/C(N)=O)c1ccc(OC)cc1,0
C=C[C@@H](S/C=C\C(N)=O)c1ccc(OC)cc1,3

## C18H27NO4

isomer,ΔH relative to the lowest isomer listed (kJ/mol)
CCOc1ccnc([C@@H](CC)[C@]2(OC)CC[C@H](C=O)C2)c1OC,0
CCOc1ccnc([C@@H](CC)[C@]2(OC)CC[C@@H](C=O)C2)c1OC,10
CCOc1ccnc([C@@H](CC)[C@@]2(OC)CC[C@H](C=O)C2)c1OC,8
CCOc1ccnc([C@@H](CC)[C@@]2(OC)CC[C@@H](C=O)C2)c1OC,15

## C6H4F3NO

isomer,ΔH relative to the lowest isomer listed (kJ/mol)
Oc1ccncc1C(F)(F)F,0
N#C/C=C\C=C/OC(F)(F)F,111
C=Cc1cc(C(F)(F)F)on1,193
Oc1cnccc1C(F)(F)F,13
O=c1ccn(C(F)(F)F)cc1,32
C#C[C@@](O)(C#N)CC(F)(F)F,225
C=Cc1coc(C(F)(F)F)n1,99
Oc1cccnc1C(F)(F)F,7
O=C(c1[nH]ccc1F)C(F)F,84
C=Cc1cc(C(F)(F)F)no1,188
N#CCC(=O)/C=C/C(F)(F)F,87
C#CC[C@@](O)(C#N)C(F)(F)F,217